## Heats of reaction (computed, gas phase, 298.15 K, ±0.7 kcal/mol)

| reaction | type | heat of reaction (kcal/mol) |
| --- | --- | --- |
| O=[N+]([O-])C1CCC(CF)CC1 + 3 [H][H] (hydrogen) ⇌ NC1CCC(CF)CC1 + 2 O (water) | reduction of the nitro group with hydrogen | -102.9 |
| O=[N+]([O-])C1CCC(CF)CC1 + ClCl (chlorine) ⇌ O=[N+]([O-])C1CCC(C(F)Cl)CC1 + Cl (hydrogen chloride) | chlorination of a saturated carbon | -31.2 |
| O=[N+]([O-])C1CCC(CF)CC1 + C (methane) ⇌ CC1CCC([N+](=O)[O-])CC1 + CF (fluoromethane) | exchange of groups with methane | 5.2 |
| O=[N+]([O-])C1CCC(CF)CC1 + ClCl (chlorine) ⇌ O=[N+]([O-])C1CCC(CF)C(Cl)C1 + Cl (hydrogen chloride) | chlorination of a saturated carbon | -30.6 |